Reaction thermochemistry (calculated, gas phase, 298.15 K, ±3 kJ/mol)

reaction: reaction enthalpy (kJ/mol); ΔG (kJ/mol)
CCc1cc(N(C(C)NC)S(=O)(=O)c2nnsn2)c(CCO)[nH]1 + ClCl (chlorine) → CCc1[nH]c(CCO)c(N(C(C)NC)S(=O)(=O)c2nnsn2)c1Cl + Cl (hydrogen chloride): -129; -124
CC(C(=O)O)c1ccc(C#N)cc1 + C (methane) → CC(=O)O (acetic acid) + CCc1ccc(C#N)cc1: 8; -5
C=CCCC(CSC)S(C)(=O)=O + O (water) → CSCC(CCC(C)O)S(C)(=O)=O: -47; 0
O=[N+]([O-])c1ccc(C(F)(F)F)nc1 + O[N+](=O)[O-] (nitric acid) → O=[N+]([O-])c1cnc(C(F)(F)F)c([N+](=O)[O-])c1 + O (water): -70; -64
CN(C)CCCCCS + C (methane) → CCCCN(C)C + CCS: 13; 3
CC(CCCl)S(C)(=O)=O + ClCl (chlorine) → CS(=O)(=O)C(CCl)CCCl + Cl (hydrogen chloride): -112; -108